Computed geometry and vibrations of CC(=O)[C@]1(CCc2ccccc2CCO)CCC[C@@H]1NN, C17H26N2O2 (gas phase, Å, at the energy minimum)

47
C17H26N2O2
C 0.3681 -0.2398 -1.0618
C 0.8069 2.2159 -0.6947
H -0.9803 -3.8344 2.4293
H 1.4048 -0.3372 1.5823
O -3.2787 0.1300 -1.7422
H -4.3971 0.4436 0.7253
H 0.9050 2.3574 -2.8601
H 2.4615 0.6464 -2.7956
H -3.1669 -3.9152 1.2408
H -2.4080 -0.1791 -2.0122
H 1.5746 1.3865 1.7360
C -3.2119 -1.7974 0.9103
H -2.0680 1.5522 -0.8789
H 0.1970 -1.6941 2.6556
C -2.6464 -2.9767 1.3707
C 1.1603 0.7876 -0.2496
C -2.5720 -0.5617 1.0617
C -0.7635 -1.7200 2.1564
C 2.6576 0.7398 -0.6679
H -0.4411 -2.1684 -0.7195
C -1.4214 -2.9326 2.0277
H 1.1563 2.9000 0.0818
H -4.1799 -1.8179 0.4280
N 3.6082 -1.0874 0.5347
C 0.5448 -1.7149 -0.8148
H -0.9701 1.5684 1.2890
C -1.2965 -0.5307 1.6462
C 0.9694 0.6070 1.2651
C 1.5680 2.4694 -2.0063
H 3.6615 1.8223 -2.2705
H 3.1856 1.3784 0.0584
H -3.1354 1.5001 1.3214
N 3.2794 -0.5699 -0.7571
H 4.4820 -0.6952 0.8735
H -0.4218 0.9956 2.8432
H -0.2619 2.3656 -0.8096
H -3.7753 1.9609 -1.0086
H 1.9750 3.4787 -2.0330
C -3.3337 0.6709 0.6386
H 3.7367 -2.0854 0.4366
H 1.0424 -2.1330 -1.6889
C -0.4742 0.7341 1.7831
C 2.6801 1.4066 -2.0430
O -0.4003 0.1304 -1.9322
H 4.1142 -0.4783 -1.3257
C -3.0762 1.1523 -0.7874
H 1.1414 -1.9309 0.0638

Frequencies (harmonic, cm-1): 30, 48, 54, 78, 84, 105, 113, 130, 138, 160, 173, 179, 192, 201, 234, 246, 256, 261, 305, 308, 345, 382, 391, 421, 428, 447, 455, 477, 499, 520, 533, 573, 583, 609, 628, 659, 673, 719, 745, 766, 783, 811, 824, 829, 867, 887, 907, 921, 944, 955, 966, 974, 992, 998, 1003, 1021, 1036, 1037, 1050, 1058, 1070, 1080, 1094, 1105, 1127, 1139, 1156, 1177, 1188, 1199, 1205, 1213, 1224, 1236, 1241, 1256, 1267, 1277, 1282, 1304, 1318, 1326, 1333, 1343, 1348, 1353, 1373, 1375, 1381, 1392, 1410, 1413, 1426, 1473, 1477, 1480, 1482, 1491, 1495, 1495, 1500, 1505, 1513, 1518, 1531, 1624, 1651, 1669, 1730, 2935, 3024, 3035, 3037, 3043, 3044, 3047, 3052, 3072, 3081, 3091, 3100, 3113, 3125, 3128, 3128, 3148, 3167, 3178, 3180, 3190, 3203, 3438, 3468, 3568, 3784
Zero-point energy: 259.7 kcal/mol
Entropy at 298.15 K (vibrations below 60 cm^-1 counted as 60): 618.2 J/(mol K)
Rotational constants (GHz): 0.478, 0.258, 0.206